## Conformers (computed, gas phase, atoms numbered as in the SMILES, hydrogens last, machine-learned potential, ±0.4 kJ/mol)

### C#Cc1ccc2nc(C3CC3)[nH]c2c1

conformer	shape	energy above the lowest (kJ/mol)
1	N7-C8-C9-C10 34°	0.0
2	N7-C8-C9-C10 144°	6.7

### C#Cc1ccc2nc(C=C)[nH]c2c1

conformer	shape	energy above the lowest (kJ/mol)
1	N7-C8-C9-C10 179°	0.0
2	N7-C8-C9-C10 0°	1.3

### C#Cc1ccc2nc(CN)[nH]c2c1

conformer	shape	energy above the lowest (kJ/mol)
1	N7-C8-C9-N10 -155°; C8-C9-N10-H19 -164°	0.0
2	N7-C8-C9-N10 0°; C8-C9-N10-H19 57°	8.3

### C#Cc1ccc2nc(CO)[nH]c2c1

conformer	shape	energy above the lowest (kJ/mol)
1	N7-C8-C9-O10 150°; C8-C9-O10-H19 -74°	0.0
2	N7-C8-C9-O10 180°; C8-C9-O10-H19 180°	0.2

### C#Cc1ccc2nc(Cc3ccccc3)[nH]c2c1

conformer	shape	energy above the lowest (kJ/mol)
1	N7-C8-C9-C10 152°; C8-C9-C10-C11 -74°	0.0
2	N7-C8-C9-C10 -145°; C8-C9-C10-C11 -101°	0.1
3	N7-C8-C9-C10 -150°; C8-C9-C10-C11 -113°	0.3
4	N7-C8-C9-C10 -136°; C8-C9-C10-C11 -124°	0.7

### C#Cc1nc2ccc(C(C)(C)C)cc2[nH]1

conformer	shape	energy above the lowest (kJ/mol)
1	C7-C8-C9-C10 180°	0.0
2	C7-C8-C9-C10 0°	2.5